Geometry, calculated (gas phase, Å, at the energy minimum):

27
C8H16OSSi
H -2.4166 -1.2057 1.8840
H -1.5537 -0.4189 -2.2343
H 1.4988 -2.1056 -3.0806
H 3.1455 0.6539 -1.4894
H 1.0288 0.6639 2.1382
H 1.9778 1.9472 -1.7821
C -1.6305 0.9228 3.7873
Si 0.8323 -0.2458 -1.5925
C -0.7211 0.2307 -2.5077
H -0.6440 -2.0111 0.4665
C -0.6126 -0.9724 0.7834
S -1.9087 1.1406 2.0209
O -3.3711 1.3315 1.8657
H 2.4395 0.8622 -3.0899
H 1.9868 1.2835 0.6909
C 1.1966 0.6471 1.0674
H -0.5887 0.6682 3.9711
C -1.6088 -0.5508 1.5741
C 2.2289 0.9131 -2.0204
H -1.0134 1.2559 -2.2779
H -2.2939 0.1385 4.1459
H 2.1982 -2.3129 -1.4739
H -1.8816 1.8700 4.2590
C 1.3010 -2.0056 -2.0122
C 0.4853 -0.1494 0.2541
H 0.5020 -2.7049 -1.7611
H -0.5769 0.1540 -3.5865
SMILES: C=C(/C=C\[S@](C)=O)[Si](C)(C)C

28
C12H11F3OS
H -1.0393 0.1140 5.3670
H 2.0931 1.9619 0.2330
C 1.2132 1.8885 0.8568
H -1.0551 -1.2115 -0.0392
H 0.5225 -0.7157 5.5897
H -1.0908 -2.4633 -2.1639
F -0.7986 -1.1870 -5.3720
C -0.2653 -0.4768 4.8805
C -0.5471 -0.8101 -0.9056
H -1.9428 0.7262 3.2280
H 1.2938 0.5819 -3.9954
H -0.6738 -1.3890 4.4488
H 1.3022 1.8504 -1.8827
C 0.7829 0.1919 -3.1266
C 0.0653 -1.7515 -4.5152
C 0.1399 0.4007 -0.8025
C 0.1032 -1.0212 -3.2067
H 1.2044 2.4444 1.7840
C 0.7953 0.8974 -1.9347
C 0.1722 1.1259 0.4877
C -1.0161 0.9891 1.3477
F 1.2602 -1.7485 -5.1184
F -0.3056 -3.0268 -4.3706
C -1.0172 0.7499 2.6649
H -1.9769 1.0906 0.8525
O 0.8578 1.8033 4.2088
C -0.5663 -1.5218 -2.0993
S 0.4890 0.5073 3.5830
SMILES: C=C(/C=C\[S@](C)=O)c1ccc(C(F)(F)F)cc1

14
C5H5F3S
H 0.4476 2.3847 -0.9784
F -1.0485 -1.6308 -1.1647
F 1.0559 -1.8482 -0.7674
C -0.3662 -0.5879 1.5882
S -0.6851 -0.4700 3.2983
C 0.4252 1.4019 -1.4262
H -0.0725 1.4410 1.1520
C 0.1630 0.3280 -0.6710
H -0.4043 -1.6103 1.2397
H 0.6187 1.3184 -2.4829
C -0.1010 0.4316 0.7585
C 0.1423 -1.0326 -1.3138
F 0.3940 -0.9858 -2.6219
H -0.5693 0.8600 3.3895
SMILES: C=C(/C=C/S)C(F)(F)F

14
C5H7ClS
H 1.7302 -0.5847 -1.8955
H -2.0428 0.0080 -0.2676
H 0.2606 -1.5894 -2.3974
H -0.9665 0.7571 1.6241
Cl -1.5693 -1.9121 0.9908
C 0.0403 1.0441 1.3512
C -1.3881 -0.8421 -0.4415
H 1.9122 2.3084 1.8857
C 0.0308 -0.4186 -0.6505
C 0.7104 -0.8900 -1.7075
H -1.7505 -1.4086 -1.2919
S 0.7201 2.1874 2.4810
H 1.6667 0.8140 0.0462
C 0.6460 0.5266 0.2728
SMILES: C=C(/C=C/S)CCl

14
C5H7ClS
H 1.3411 -1.0081 -0.8793
C -0.3058 0.3429 -0.4628
S -0.1939 -0.9849 2.5101
H 0.6086 -1.6305 3.3610
C 0.6454 -0.7107 -0.1041
C 0.1894 1.3674 -1.4370
H -1.9571 -0.2910 0.7064
C -1.5484 0.4424 0.0275
H 1.1375 1.7961 -1.1238
Cl 0.4951 0.6345 -3.0485
H 1.5439 -2.0609 1.2194
C 0.7806 -1.3079 1.0892
H -2.1955 1.2552 -0.2717
H -0.5407 2.1557 -1.5862
SMILES: C=C(/C=C\S)CCl

18
C6H10OS
C 1.0715 -0.4193 -0.8276
H 1.7178 -1.8739 1.3127
C 0.6839 0.3439 -1.8609
O -1.3339 1.1546 0.2311
H 0.4585 1.9503 0.6325
H -1.8369 -0.8621 0.2775
C 0.7042 -0.1743 0.5622
H 0.8365 -0.8367 2.5651
S 1.1111 0.1151 -3.5382
C -2.2234 0.1147 0.5778
H -2.4082 0.1033 1.6566
H 1.9019 -0.9496 -3.3595
H 1.7019 -1.2835 -1.0103
H -3.1553 0.3098 0.0558
C -0.0976 1.0549 0.9111
H 0.0250 1.1886 -1.7123
C 1.1056 -1.0097 1.5326
H -0.2625 1.0738 1.9940
SMILES: C=C(/C=C/S)COC